**Calculated conformers (isolated molecules, atoms numbered as in the SMILES, hydrogens last, ±0.004 eV)**

**CN(C)c1cn[nH]c1OCNN(C(=O)OC(F)(F)F)c1nnno1**

| conformer | shape | relative energy (eV) |
| --- | --- | --- |
| 1 | C1-N2-C4-C5 73°; N7-C8-O9-C10 -155°; C8-O9-C10-N11 -82°; O9-C10-N11-N12 -59°; C10-N11-N12-C13 90° | 0.000 |
| 2 | C1-N2-C4-C5 -52°; N7-C8-O9-C10 -156°; C8-O9-C10-N11 -81°; O9-C10-N11-N12 -59°; C10-N11-N12-C13 89° | 0.012 |
| 3 | C1-N2-C4-C5 -12°; N7-C8-O9-C10 137°; C8-O9-C10-N11 -62°; O9-C10-N11-N12 100°; C10-N11-N12-C13 64° | 0.035 |
| 4 | C1-N2-C4-C5 23°; N7-C8-O9-C10 -158°; C8-O9-C10-N11 78°; O9-C10-N11-N12 -74°; C10-N11-N12-C13 -87° | 0.123 |
| 5 | C1-N2-C4-C5 76°; N7-C8-O9-C10 135°; C8-O9-C10-N11 -137°; O9-C10-N11-N12 52°; C10-N11-N12-C13 -73° | 0.213 |

**CN(C)c1cnc(P(C)C)[nH]1**

| conformer | shape | relative energy (eV) |
| --- | --- | --- |
| 1 | C1-N2-C4-C5 125°; N6-C7-P8-C9 -51° | 0.000 |
| 2 | C1-N2-C4-C5 6°; N6-C7-P8-C9 173° | 0.114 |

**CN(C)c1cnc(P(C)C)c(/C=N/O)c1**

| conformer | shape | relative energy (eV) |
| --- | --- | --- |
| 1 | C1-N2-C4-C5 19°; N6-C7-P8-C9 -50°; C7-C11-C12-N13 179°; C12-N13-O14-H30 180° | 0.000 |
| 2 | C1-N2-C4-C5 161°; N6-C7-P8-C9 94°; C7-C11-C12-N13 23°; C12-N13-O14-H30 179° | 0.108 |

**CN(C)c1cnc(P(C)C)c(/C=N\O)c1**

| conformer | shape | relative energy (eV) |
| --- | --- | --- |
| 1 | C1-N2-C4-C5 20°; N6-C7-P8-C9 106°; C7-C11-C12-N13 152°; C12-N13-O14-H30 -177° | 0.000 |
| 2 | C1-N2-C4-C5 163°; N6-C7-P8-C9 -2°; C7-C11-C12-N13 -149°; C12-N13-O14-H30 176° | 0.001 |
| 3 | C1-N2-C4-C5 18°; N6-C7-P8-C9 79°; C7-C11-C12-N13 154°; C12-N13-O14-H30 -176° | 0.012 |

**CN(C)c1cnc(S(C)(=O)=O)c2nccnc12**

| conformer | shape | relative energy (eV) |
| --- | --- | --- |
| 1 | C1-N2-C4-C5 128°; N6-C7-S8-C9 0° | 0.000 |
| 2 | C1-N2-C4-C5 130°; N6-C7-S8-C9 121° | 0.070 |
| 3 | C1-N2-C4-C5 115°; N6-C7-S8-C9 0° | 0.153 |
| 4 | C1-N2-C4-C5 113°; N6-C7-S8-C9 123° | 0.246 |

**CN(C)c1cnc(SC[C@@]2(Sc3ccccc3)CCNO2)nn1**

| conformer | shape | relative energy (eV) |
| --- | --- | --- |
| 1 | C1-N2-C4-C5 -23°; N6-C7-S8-C9 159°; C7-S8-C9-C10 -83°; S8-C9-C10-S11 177°; C9-C10-S11-C12 -52° | 0.000 |
| 2 | C1-N2-C4-C5 168°; N6-C7-S8-C9 -29°; C7-S8-C9-C10 -80°; S8-C9-C10-S11 179°; C9-C10-S11-C12 -57° | 0.008 |
| 3 | C1-N2-C4-C5 167°; N6-C7-S8-C9 -3°; C7-S8-C9-C10 103°; S8-C9-C10-S11 -176°; C9-C10-S11-C12 -53° | 0.043 |
| 4 | C1-N2-C4-C5 -168°; N6-C7-S8-C9 177°; C7-S8-C9-C10 104°; S8-C9-C10-S11 171°; C9-C10-S11-C12 179° | 0.078 |
| 5 | C1-N2-C4-C5 166°; N6-C7-S8-C9 -2°; C7-S8-C9-C10 179°; S8-C9-C10-S11 174°; C9-C10-S11-C12 177° | 0.225 |